Reaction thermochemistry (computed, isolated molecules, 298.15 K, from a machine-learned potential, ±0.02 eV)

| reaction | type | heat of reaction (eV) | ΔG (eV) |
| --- | --- | --- | --- |
| N#CCC(Cl)Cl + water (O) ⇌ NC(=O)CC(Cl)Cl | addition of water to the C≡N bond | -0.881 | -0.398 |
| N#CCC(Cl)Cl + chlorine (ClCl) ⇌ N#CC(Cl)C(Cl)Cl + hydrogen chloride (Cl) | chlorination of a saturated carbon | -0.915 | -0.888 |